Calculated bond lengths and angles (gas phase, atoms numbered as in the SMILES, hydrogens last)

**CSC[C@H](O)[C@@H](O)[C@H]1CO1**

| bond | length (Å) |
| --- | --- |
| C1-S2 | 1.803 |
| S2-C3 | 1.807 |
| C3-C4 | 1.518 |
| C4-O5 | 1.414 |
| C4-C6 | 1.518 |
| C6-O7 | 1.425 |
| C6-C8 | 1.499 |
| C8-C9 | 1.461 |
| C9-O10 | 1.432 |
| O10-C8 | 1.432 |
| C1-H11 | 1.088 |
| C1-H12 | 1.087 |
| C1-H13 | 1.084 |
| C3-H14 | 1.090 |
| C3-H15 | 1.090 |
| C4-H16 | 1.099 |
| O5-H17 | 0.962 |
| C6-H18 | 1.093 |
| O7-H19 | 0.960 |
| C8-H20 | 1.085 |
| C9-H21 | 1.082 |
| C9-H22 | 1.082 |

| angle | value (degrees) |
| --- | --- |
| C1-S2-C3 | 100.8 |
| S2-C3-C4 | 116.8 |
| C3-C4-O5 | 108.7 |
| C3-C4-C6 | 113.9 |
| O5-C4-C6 | 109.7 |
| C4-C6-O7 | 105.1 |
| C4-C6-C8 | 113.0 |
| O7-C6-C8 | 110.0 |
| C6-C8-C9 | 120.9 |
| C6-C8-O10 | 113.6 |
| C9-C8-O10 | 59.3 |
| C8-C9-O10 | 59.3 |
| C9-O10-C8 | 61.4 |

**C[C@H](CBr)c1nc(CN)nnc1C(N)=O**

| bond | length (Å) |
| --- | --- |
| C1-C2 | 1.521 |
| C2-C3 | 1.526 |
| C3-Br4 | 1.952 |
| C2-C5 | 1.509 |
| C5:N6 | 1.322 |
| N6:C7 | 1.340 |
| C7-C8 | 1.505 |
| C8-N9 | 1.455 |
| C7:N10 | 1.331 |
| N10:N11 | 1.327 |
| N11:C12 | 1.327 |
| C12-C13 | 1.509 |
| C13-N14 | 1.345 |
| C13=O15 | 1.220 |
| C12:C5 | 1.416 |
| C1-H16 | 1.089 |
| C1-H17 | 1.088 |
| C1-H18 | 1.087 |
| C2-H19 | 1.091 |
| C3-H20 | 1.083 |
| C3-H21 | 1.085 |
| C8-H22 | 1.087 |
| C8-H23 | 1.091 |
| N9-H24 | 1.012 |
| N9-H25 | 1.012 |
| N14-H26 | 1.002 |
| N14-H27 | 1.004 |

| angle | value (degrees) |
| --- | --- |
| C1-C2-C3 | 112.1 |
| C1-C2-C5 | 112.3 |
| C3-C2-C5 | 110.5 |
| C2-C3-Br4 | 113.0 |
| C2-C5-N6 | 117.2 |
| C2-C5-C12 | 124.9 |
| N6-C5-C12 | 118.0 |
| C5-N6-C7 | 117.7 |
| N6-C7-C8 | 116.7 |
| N6-C7-N10 | 125.5 |
| C8-C7-N10 | 117.8 |
| C7-C8-N9 | 113.8 |
| C7-N10-N11 | 117.2 |
| N10-N11-C12 | 120.5 |